Calculated heats of reaction (isolated molecules, 298.15 K, from a machine-learned potential, ±0.6 kcal/mol):

reaction	type	reaction enthalpy (kcal/mol)
CC(CCl)C(=O)OO + CSC → CC(CCl)C(=O)O + CS(C)=O	oxidation of dimethyl sulfide by the hydroperoxide	-47.7
SCc1cnsc1 + O[N+](=O)[O-] → O=[N+]([O-])c1nscc1CS + O	nitration of the aromatic ring with nitric acid	-26.1
O=C(O)NB(O)O + CN → CNC(=O)NB(O)O + O	condensation of the acid with methylamine	-4.3